## Conformers (calculated, isolated molecules, atoms numbered as in the SMILES, hydrogens last, ±0.1 kcal/mol)

### CO[C@H](C)CS(C)(=O)=O

conformer: shape | energy above the lowest (kcal/mol)
1: C1-O2-C3-C4 -80°; O2-C3-C5-S6 -67°; C3-C5-S6-C7 81° | 0.00
2: C1-O2-C3-C4 -66°; O2-C3-C5-S6 63°; C3-C5-S6-C7 -69° | 2.06
3: C1-O2-C3-C4 -155°; O2-C3-C5-S6 -157°; C3-C5-S6-C7 178° | 2.19
4: C1-O2-C3-C4 -72°; O2-C3-C5-S6 -166°; C3-C5-S6-C7 168° | 2.27
5: C1-O2-C3-C4 -66°; O2-C3-C5-S6 -151°; C3-C5-S6-C7 74° | 2.55

### CO[C@H](C)CSC

1: C1-O2-C3-C4 -79°; O2-C3-C5-S6 -65°; C3-C5-S6-C7 85° | 0.00
2: C1-O2-C3-C4 -70°; O2-C3-C5-S6 -172°; C3-C5-S6-C7 75° | 0.17
3: C1-O2-C3-C4 -157°; O2-C3-C5-S6 -167°; C3-C5-S6-C7 78° | 0.20
4: C1-O2-C3-C4 -68°; O2-C3-C5-S6 67°; C3-C5-S6-C7 -81° | 0.34
5: C1-O2-C3-C4 -156°; O2-C3-C5-S6 -175°; C3-C5-S6-C7 -96° | 0.89

### CO[C@H](C)Cc1ccccc1

1: C1-O2-C3-C4 -73°; O2-C3-C5-C6 -174°; C3-C5-C6-C7 -104° | 0.00
2: C1-O2-C3-C4 -158°; O2-C3-C5-C6 -174°; C3-C5-C6-C7 -103° | 0.00
3: C1-O2-C3-C4 -82°; O2-C3-C5-C6 -67°; C3-C5-C6-C7 -96° | 0.01
4: C1-O2-C3-C4 -134°; O2-C3-C5-C6 -60°; C3-C5-C6-C7 94° | 0.34
5: C1-O2-C3-C4 -163°; O2-C3-C5-C6 67°; C3-C5-C6-C7 -74° | 0.50